Calculated conformers of C1CC[C@@H]2CC[C@@H]3CCSCS[C@@H]3N[C@H]2CC1 (gas phase, atoms numbered as in the SMILES, hydrogens last, ±0.004 eV)

conformer: shape, ΔE (eV)
1: differs in other angles, 0.000
2: differs in other angles, 0.066
3: differs in other angles, 0.108
4: differs in other angles, 0.133
5: differs in other angles, 0.134